Isomers (computed, isolated molecules, 298.15 K):

C10H14ClF3 (±0.2 kcal/mol)

| isomer | enthalpy above the lowest of these (kcal/mol) |
| --- | --- |
| C[C@@]1(Cl)CCC[C@H](/C=C\C(F)(F)F)C1 | 3.3 |
| C[C@@]1(Cl)CCC[C@H](/C=C/C(F)(F)F)C1 | 3.1 |
| C[C@@]1(Cl)CCC[C@@H](/C=C\C(F)(F)F)C1 | 2.3 |
| C[C@@]1(Cl)CCC[C@@H](/C=C/C(F)(F)F)C1 | 0.0 |

C15H26N2O3S (±0.3 kcal/mol)

| isomer | enthalpy above the lowest of these (kcal/mol) |
| --- | --- |
| NS(=O)(=O)[C@@H]1CCC[C@@H](C[C@H]2C[C@@H]3C[C@@H](/C=N/O)[C@H]3C2)C1 | 20.5 |
| NS(=O)(=O)[C@@H]1CCC[C@@H](C[C@H]2C[C@@H]3C[C@H](/C=N\O)[C@H]3C2)C1 | 19.9 |
| NS(=O)(=O)[C@@H]1CCC[C@@H](C[C@@H]2C[C@@H]3C[C@@H](/C=N\O)[C@@H]3C2)C1 | 0.4 |
| NS(=O)(=O)[C@@H]1CCC[C@@H](C[C@@H]2C[C@H]3C[C@H](/C=N\O)[C@H]3C2)C1 | 0.0 |

C4H7N3O2 (±0.4 kcal/mol)

| isomer | enthalpy above the lowest of these (kcal/mol) |
| --- | --- |
| CC(=O)ON1CCN=N1 | 88.8 |
| COCCC(=O)N=[N+]=[N-] | 69.5 |
| [N-]=[N+]=NC(=O)CCCO | 59.2 |
| COC(=O)N1CCN=N1 | 54.7 |
| O=C(O)CN1CCN=N1 | 51.4 |
| O=C(O)C[C@@H]1CN=NN1 | 44.2 |
| N#C[C@@](N)(CN)C(=O)O | 19.9 |
| N=C(CC(N)=O)C(N)=O | 0.0 |

C7H11Br (±0.18 kcal/mol)

| isomer | enthalpy above the lowest of these (kcal/mol) |
| --- | --- |
| CC/C=C(/Br)C1CC1 | 1.7 |
| CC/C=C(\Br)C1CC1 | 0.0 |

C10H10N2O (±0.6 kcal/mol)

| isomer | enthalpy above the lowest of these (kcal/mol) |
| --- | --- |
| Cc1cc(Oc2ccccc2)[nH]n1 | 27.3 |
| NC(=O)/C=C/C=N/c1ccccc1 | 15.4 |
| NCc1cccc2cc(C=O)[nH]c12 | 3.3 |
| CCNC(=O)c1cccc(C#N)c1 | 0.5 |
| CC(=O)NCc1ccc(C#N)cc1 | 0.0 |

C7H13NO (±0.19 kcal/mol)

| isomer | enthalpy above the lowest of these (kcal/mol) |
| --- | --- |
| CO[C@@H]1C=CCC[C@@H]1N | 0.8 |
| CO[C@@H]1C=CCC[C@H]1N | 0.0 |